Enthalpies of isomers (computed, gas phase, 298.15 K, machine-learned potential, ±0.3 kcal/mol)

**C9H8ClNO2**

isomer: relative enthalpy (kcal/mol)
O=C1N[C@@H](O)[C@H]1c1ccc(Cl)cc1: 0.0
O=C1N[C@@H](O)[C@@H]1c1ccc(Cl)cc1: 0.7

**C15H18N2O2S2**

C[C@@]1(OCc2ccc3csnc3c2)CCSC[C@H]1C(N)=O: 1.1
C[C@@]1(OCc2ccc3csnc3c2)CCSC[C@@H]1C(N)=O: 0.0